## Enthalpies of isomers (computed, gas phase, 298.15 K)

### C15H20F3NO3S (±0.3 kcal/mol)

isomer	ΔH relative to the lowest isomer listed (kcal/mol)
O=C[C@H]1COCC[C@H]1C(=O)N[C@@H]1CC[C@@]2(C(F)(F)F)CSC[C@@H]12	0.0
O=C[C@H]1COCC[C@H]1C(=O)N[C@H]1CC[C@]2(C(F)(F)F)CSC[C@@H]12	12.1
O=C[C@H]1COCC[C@H]1C(=O)N[C@H]1CC[C@@]2(C(F)(F)F)CSC[C@H]12	12.3
O=C[C@H]1COCC[C@H]1C(=O)N[C@@H]1CC[C@]2(C(F)(F)F)CSC[C@@H]12	12.4

### C7H14 (±0.17 kcal/mol)

isomer	ΔH relative to the lowest isomer listed (kcal/mol)
CC/C=C/CCC	0.0
CC/C=C\CCC	1.1

### C14H26N2O3S2 (±0.3 kcal/mol)

isomer	ΔH relative to the lowest isomer listed (kcal/mol)
CC(=O)N[C@H]1CC[C@@H]([C@@H](C)CNS(=O)(=O)C2CCCC2)S1	0.0
CC(=O)N[C@H]1CC[C@@H]([C@H](C)CNS(=O)(=O)C2CCCC2)S1	0.7
CC(=O)N[C@H]1CC[C@H]([C@@H](C)CNS(=O)(=O)C2CCCC2)S1	2.4
CC(=O)N[C@H]1CC[C@H]([C@H](C)CNS(=O)(=O)C2CCCC2)S1	3.0

### C10H7F2N5O4 (±0.9 kcal/mol)

isomer	ΔH relative to the lowest isomer listed (kcal/mol)
Cc1nc(OCC(=O)F)oc1NC(=O)c1ncnc(F)n1	0.0
COC(=O)c1c(F)c(NN)cc2nc(F)nc([N+](=O)[O-])c12	82.3

### C7H13N9OS2 (±0.3 kcal/mol)

isomer	ΔH relative to the lowest isomer listed (kcal/mol)
CN[C@H](O)Cn1nnnc1[C@@H](SC)Sc1nn[nH]n1	0.0
CN[C@H](O)Cn1nnnc1[C@H](SC)Sc1nn[nH]n1	2.2

### C9H12O (±0.5 kcal/mol)

isomer	ΔH relative to the lowest isomer listed (kcal/mol)
CC(C)c1ccc(O)cc1	0.0
C=C(C)/C=C/C=C/C(C)=O	31.2
C=C/C=C/C(=C)CC(C)=O	35.6
C#CC[C@H]1C=CCC[C@@H]1O	51.7
C=CCCC#CCC(C)=O	55.8
C#C[C@H](C=O)CC1CCC1	69.6